Acidities of C#CCN(C)C(=O)CP(C)C, calculated (gas phase, 298.15 K, ±2 kJ/mol):

ion formed	atom	deprotonation enthalpy (kJ/mol)
C#CCN(C)C(=O)[CH-]P(C)C	C	1502.7
[C-]#CCN(C)C(=O)CP(C)C	C	1537.4